Computed acidities (gas phase, 298.15 K, machine-learned potential, ±2 kJ/mol)

N#Cc1ccccc1C(=O)O:

ion formed: atom | deprotonation enthalpy (kJ/mol)
- N#Cc1ccccc1C(=O)[O-]: O | 1385.2

N#Cc1ccccc1C(N)=O:

- N#Cc1ccccc1C([NH-])=O: N | 1458.7

N#Cc1ccccc1N:

- N#Cc1ccccc1[NH-]: N | 1470.5